Computed geometry and vibrations (isolated molecules, Å, at the energy minimum)

**C[C@H](c1ncon1)c1nnc(C(=O)N[C@]2(C)C[C@@H]2CN)s1, C12H16N6O2S**

37
C[C@H](c1ncon1)c1nnc(C(=O)N[C@]2(C)C[C@@H]2CN)s1 C12H16N6O2S
N -3.7087 1.1089 4.2168
N -2.4687 -0.9657 0.6281
H 2.9633 -0.9828 -4.2925
H -4.2944 -0.1494 2.1040
H 4.3454 -1.0171 -2.3082
N -1.3419 -1.1831 -0.1077
C 3.5565 -1.4224 -1.6883
H -2.0682 3.8040 4.6946
O 1.2733 1.0004 -1.1036
C -2.5583 2.9614 4.2380
H 0.3984 -2.0060 -1.3689
C -2.5667 0.2759 1.0232
H -4.9498 1.0638 0.0143
H 1.8931 0.2657 -3.6456
S -1.2685 1.2905 0.5145
H -5.5764 1.8843 1.4532
C -0.6295 -0.1034 -0.2498
C -3.3702 1.4989 3.0216
C 2.9223 -2.7042 -2.1598
H 4.2444 0.4213 0.9714
N 4.0753 0.2422 -0.0088
C 0.6597 -0.0511 -0.9992
N -2.6417 2.6701 2.9831
H 2.8643 -1.5099 0.3242
H 2.5500 -3.3699 -1.3928
H -4.1576 2.5289 0.6168
C 2.1956 -1.4035 -2.3392
C -4.6725 1.6155 0.9099
C -3.7659 0.7501 1.7920
H 4.5934 -1.7643 0.1303
H 1.2177 -1.2598 -4.2468
H 3.3113 -3.1897 -3.0420
C 2.0564 -0.8088 -3.7156
H 3.2892 0.8150 -0.2926
C 3.7519 -1.1649 -0.2214
O -3.1622 2.0976 5.0482
N 1.0396 -1.2388 -1.5014

Vibrational wavenumbers, cm⁻¹: 14, 23, 42, 47, 58, 76, 87, 109, 129, 153, 165, 180, 194, 223, 232, 246, 265, 289, 321, 331, 346, 388, 393, 408, 440, 460, 502, 534, 571, 598, 627, 644, 653, 672, 716, 756, 774, 783, 786, 822, 861, 885, 905, 910, 914, 947, 975, 978, 979, 990, 998, 1049, 1059, 1066, 1082, 1096, 1117, 1124, 1139, 1154, 1156, 1193, 1212, 1250, 1278, 1294, 1307, 1322, 1325, 1326, 1344, 1378, 1402, 1413, 1419, 1456, 1471, 1488, 1492, 1502, 1503, 1506, 1515, 1517, 1534, 1569, 1607, 1664, 1734, 2978, 3038, 3048, 3060, 3101, 3115, 3128, 3135, 3135, 3140, 3167, 3229, 3277, 3495, 3587, 3588
Zero-point energy: 182.5 kcal/mol
Entropy at 298.15 K (vibrations below 60 cm^-1 counted as 60): 620.2 J/(mol K)
Rotational constants (GHz): 0.666, 0.126, 0.117

**C[C@H](c1ncon1)c1nnc(C(=O)N[C@@]2(C)C[C@@H]2CN)s1, C12H16N6O2S**

37
C[C@H](c1ncon1)c1nnc(C(=O)N[C@@]2(C)C[C@@H]2CN)s1 C12H16N6O2S
C -0.2250 0.4179 0.6793
H -2.7413 1.8297 3.6125
H -1.3298 3.2544 4.3135
C 2.8714 -2.1690 -3.6543
H -2.2274 -2.1409 -6.0161
O -0.2910 -1.5068 -6.3096
N 0.4247 -1.8832 0.0732
C 0.0553 1.8634 3.4647
N -0.4342 -0.0243 1.9332
H -0.9810 0.8558 5.1577
C -0.3670 3.2696 3.8006
H 3.5055 -2.4466 -2.8155
C 1.4290 -2.5746 -3.3573
H 1.0247 1.7913 2.9874
H 0.4645 4.3824 2.3134
O -0.3759 1.5687 0.2997
C -1.2384 -2.1093 -5.5928
N -0.4642 4.1544 2.6434
H -0.3358 -1.0143 2.0971
H -2.5977 1.6544 1.8599
C -2.4024 1.1711 2.8165
H 1.3711 -3.6517 -3.1931
S 0.5434 -0.2911 -1.9141
H 3.2275 -2.6694 -4.5517
N -0.8380 -2.5845 -4.4627
C 0.4991 -2.2417 -4.4800
H -0.9032 3.6570 1.8767
H 2.9476 -1.0953 -3.8142
N 0.8345 -2.6518 -0.9759
C 0.9418 -1.9602 -2.0774
C 0.2349 -0.6415 -0.2646
N 0.8796 -1.5987 -5.5480
H 0.3432 3.7047 4.5050
C -0.3259 0.6794 4.3160
H 0.4039 -0.1043 4.4565
C -0.9356 0.8522 2.9544
H -2.9879 0.2530 2.8664

Vibrational wavenumbers, cm⁻¹: 14, 26, 30, 43, 46, 63, 89, 92, 110, 119, 171, 178, 200, 209, 218, 231, 245, 282, 289, 329, 344, 386, 408, 425, 445, 465, 497, 528, 550, 589, 607, 628, 653, 668, 715, 726, 772, 779, 794, 819, 853, 893, 914, 915, 920, 936, 968, 972, 976, 981, 1007, 1058, 1061, 1088, 1088, 1098, 1119, 1122, 1137, 1146, 1151, 1155, 1227, 1250, 1269, 1294, 1302, 1316, 1324, 1332, 1362, 1398, 1400, 1421, 1422, 1435, 1473, 1488, 1491, 1498, 1501, 1508, 1511, 1520, 1531, 1563, 1599, 1676, 1733, 3042, 3048, 3055, 3075, 3085, 3114, 3136, 3139, 3140, 3145, 3154, 3230, 3278, 3494, 3572, 3594
Zero-point energy: 182.2 kcal/mol
Entropy at 298.15 K (vibrations below 60 cm^-1 counted as 60): 629.1 J/(mol K)
Rotational constants (GHz): 0.743, 0.113, 0.109

**C[C@H](c1nn[nH]n1)c1cccc2ccccc12, C13H12N4**

29
C[C@H](c1nn[nH]n1)c1cccc2ccccc12 C13H12N4
C -1.9021 -0.8908 -0.1853
C -2.0174 0.5714 -2.0975
N -0.1076 0.5109 2.6991
H -2.5738 1.0581 -2.8875
N 0.7542 1.1386 3.4814
C 0.2358 -1.3521 1.0692
C 0.6943 -0.3432 2.0751
C -2.6411 -0.2618 -1.2118
C 0.1222 0.1783 -0.9635
C -0.5079 -2.4785 1.7857
C -0.6243 0.8090 -1.9950
H -1.3787 -2.0979 2.3165
C 1.3819 1.8963 -2.8131
H 1.1466 -1.7737 0.6407
C 2.1270 1.2741 -1.7912
H -0.8315 -3.2383 1.0765
H -0.5490 2.1339 -3.6915
C 0.0347 1.6652 -2.9100
H 2.1139 -0.0200 -0.1162
H 3.1896 1.4569 -1.7142
H 1.8747 2.5518 -3.5169
H 0.1524 -2.9440 2.5154
H -2.4247 -1.5416 0.4997
C 1.5160 0.4369 -0.8910
H 0.4859 1.8825 4.1024
N 2.0017 0.7324 3.3765
N 1.9825 -0.2210 2.4794
H -3.7034 -0.4457 -1.2885
C -0.5518 -0.6879 -0.0444

Vibrational wavenumbers, cm⁻¹: 24, 48, 58, 124, 168, 181, 204, 245, 294, 311, 320, 408, 422, 466, 473, 514, 532, 557, 598, 620, 641, 716, 738, 740, 753, 788, 799, 805, 820, 867, 881, 924, 975, 989, 993, 1001, 1027, 1040, 1050, 1057, 1076, 1114, 1123, 1144, 1162, 1182, 1188, 1190, 1231, 1255, 1265, 1270, 1291, 1348, 1383, 1392, 1410, 1411, 1435, 1474, 1485, 1500, 1505, 1516, 1538, 1555, 1630, 1644, 1673, 3046, 3062, 3127, 3132, 3174, 3177, 3187, 3195, 3202, 3211, 3212, 3660
Zero-point energy: 145.7 kcal/mol
Entropy at 298.15 K (vibrations below 60 cm^-1 counted as 60): 476.8 J/(mol K)
Rotational constants (GHz): 0.757, 0.393, 0.303

**C[C@H](c1nn[nH]n1)c1nc(B(O)O)cc(C(N)=O)n1, C8H10BN7O3**

29
C[C@H](c1nn[nH]n1)c1nc(B(O)O)cc(C(N)=O)n1 C8H10BN7O3
C 1.3787 -0.6865 1.6907
H 0.5658 3.0809 0.1097
N 0.2366 -0.0089 -3.2515
H -2.9733 -0.6004 -0.1932
N -1.5091 1.2729 -2.7409
C -0.2539 0.8896 -2.4060
C -0.8991 -1.0236 1.1455
H 1.5499 1.4533 -1.4802
C 0.4971 1.3805 -1.2124
C -2.2436 -1.6652 1.3857
N -3.1981 -1.2695 0.5222
H 0.0612 3.4767 -1.5415
O 3.8268 -0.2292 2.1384
C 0.3963 0.3848 -0.0807
O 2.6986 -1.7341 3.5773
H -0.7473 -0.7596 -4.8859
H 3.5554 -1.7967 4.0045
C -0.0187 2.7415 -0.7434
O -2.4038 -2.4627 2.2903
H -1.0641 2.6661 -0.4527
N 1.4852 0.1741 0.6549
N -0.7753 -0.1445 -4.0908
N -0.7971 -0.1756 0.1234
H 3.6285 0.3100 1.3637
H -4.1227 -1.6443 0.6178
C 0.1750 -1.3216 1.9711
N -1.8252 0.6030 -3.8202
B 2.7105 -0.8943 2.5149
H 0.0656 -2.0168 2.7891

Vibrational wavenumbers, cm⁻¹: 15, 25, 48, 58, 59, 95, 101, 133, 166, 182, 212, 241, 269, 272, 288, 315, 335, 395, 443, 451, 467, 529, 543, 547, 600, 604, 617, 658, 670, 690, 722, 734, 742, 790, 809, 836, 862, 920, 950, 1008, 1015, 1020, 1035, 1062, 1064, 1095, 1100, 1110, 1135, 1140, 1190, 1204, 1246, 1252, 1297, 1322, 1362, 1371, 1397, 1421, 1447, 1458, 1482, 1484, 1502, 1508, 1547, 1582, 1603, 1641, 1772, 3052, 3096, 3135, 3143, 3231, 3588, 3659, 3738, 3776, 3860
Zero-point energy: 133.7 kcal/mol
Entropy at 298.15 K (vibrations below 60 cm^-1 counted as 60): 564.2 J/(mol K)
Rotational constants (GHz): 0.511, 0.258, 0.193